**Calculated reaction thermochemistry (isolated molecules, 298.15 K, ±0.6 kcal/mol)**

reaction: type | reaction enthalpy (kcal/mol) | ΔG (kcal/mol)
NCC1CNCOC1 + chlorine (ClCl) ⇌ NCC1(Cl)CNCOC1 + hydrogen chloride (Cl): chlorination of a saturated carbon | -34.2 | -33.1
N#CC1C=C1C(F)(F)F + water (O) ⇌ N#CC1CC1(O)C(F)(F)F: addition of water to the C=C bond | -38.7 | -26.5